**Bonds broken and formed (computed, isolated molecules, 298.15 K, bond dissociation enthalpies in kJ/mol, ±2 kJ/mol)**

CC1CN(CO)CCO1 + Cl → CC1OCCN(CO)C1Cl + [H][H]: ΔH 38.1 kJ/mol
  broken: C-H in CC1CN(CO)CCO1 394.3, Cl-H in Cl 431.1
  formed: C-Cl in CC1OCCN(CO)C1Cl 351.9, H-H in [H][H] 435.4